Electron affinities of radicals, computed (gas phase, 298.15 K, from a machine-learned potential, ±0.5 kcal/mol):

radical: anion | electron affinity (kcal/mol)
- CCc1ncccc1[NH]: CCc1ncccc1[NH-] | 43.3
- [CH2]C(=O)OCNC(=O)c1ccccc1: [CH2-]C(=O)OCNC(=O)c1ccccc1 | 52.4
- [CH2]C(=O)C(C)(OC)Oc1c(Cl)ccc2c(C)ccc(C)c12: [CH2-]C(=O)C(C)(OC)Oc1c(Cl)ccc2c(C)ccc(C)c12 | 53.4
- [O]Cc1ccc(S)nn1: [O-]Cc1ccc(S)nn1 | 58.1
- [CH2]C(=O)Oc1nc(C(C)C)c[nH]1: [CH2-]C(=O)Oc1nc(C(C)C)c[nH]1 | 58.5
- CC(=O)OC1=NC(C(C)C)=C[N]1: CC(=O)Oc1nc(C(C)C)c[n-]1 | 66.6
- CCCB([O])O: CCCB([O-])O | 69.3
- COC(=O)[CH]C(=O)NCCl: COC(=O)[CH-]C(=O)NCCl | 70.6
- OCc1ccc([S])nn1: OCc1ccc([S-])nn1 | 70.8
- CC(=O)OC[N]C(=O)c1ccccc1: CC(=O)OC[N-]C(=O)c1ccccc1 | 74.9
- COC(=O)CC(=O)[N]CCl: COC(=O)CC(=O)[N-]CCl | 78.0